Calculated positions (bohr), relaxed molecules. Atoms in no particular order

atom x y z
N1 3.086 -2.456 -2.505
O2 3.588 -4.552 -3.342
C3 -2.578 2.458 2.208
C4 0.761 -2.272 -1.083
H5 -0.287 -4.006 -0.935
C6 0.124 -0.054 -0.098
O7 -2.065 0.127 1.246
F8 -2.788 4.178 0.394
F9 -0.773 3.226 3.775
F10 -4.723 2.297 3.440
H11 1.274 1.616 -0.323
O12 4.380 -0.562 -2.778

SMILES: O=[N+]([O-])/C=C/OC(F)(F)F


atom x y z
H1 -5.566 0.434 0.618
C2 3.301 -0.178 -0.612
C3 -4.053 0.642 -0.758
C4 -1.523 0.026 0.446
Br5 2.740 -1.578 4.665
C6 0.640 0.305 -1.386
H7 -4.432 -0.603 -2.347
H8 -4.073 2.570 -1.471
H9 4.613 0.119 -2.157
H10 -1.148 1.240 2.072
H11 6.361 -1.129 1.728
H12 -1.490 -1.898 1.192
C13 4.342 -0.885 1.573
O14 0.286 0.937 -3.566

SMILES: CCC(=O)/C=C\Br


atom x y z
H1 -0.077 -4.078 7.104
O2 0.845 -1.260 1.934
P3 0.263 -1.324 -0.941
H4 2.316 -0.217 7.565
O5 -2.315 -1.993 -1.693
H6 -1.213 1.712 3.461
O7 2.483 -2.959 -1.964
H8 2.766 -2.574 -3.744
O9 0.859 1.500 -1.921
H10 -2.110 -0.302 8.683
H11 -3.201 0.484 -4.281
H12 2.659 5.004 -6.150
Si13 -0.171 -1.303 6.949
O14 1.930 0.129 -6.328
O15 -2.503 1.918 -5.212
H16 -2.914 -1.136 3.097
P17 0.420 1.945 -4.894
O18 1.058 4.794 -5.313
C19 -1.097 -0.336 3.650

SMILES: O=P(O)(O)O[P@@](=O)(O)OC[SiH3]


atom x y z
H1 2.407 3.205 -0.481
H2 2.898 0.828 -2.753
H3 -2.842 -2.362 2.714
C4 -2.125 -0.360 -3.372
C5 -2.053 -0.806 3.780
C6 -2.998 -2.286 -4.216
H7 0.816 -2.304 0.088
C8 1.638 -0.573 0.852
H9 -2.233 2.645 -0.815
H10 -3.781 -3.966 -4.986
N11 6.323 -1.530 2.162
H12 0.908 1.802 4.208
H13 -3.102 -0.139 5.399
C14 0.134 0.245 3.125
C15 -1.000 1.924 -2.299
C16 4.252 -1.138 1.589
H17 -0.889 3.375 -3.758
C18 1.646 1.446 -1.240

SMILES: C#CCC[C@@H](C#N)C=C


atom x y z
H1 -5.500 3.029 -2.276
C2 2.255 -0.526 -1.937
H3 3.359 -4.552 5.374
O4 -4.532 -2.481 -3.862
H5 -2.251 0.123 -0.420
H6 1.632 -2.329 -2.747
H7 -1.885 -0.851 -6.088
H8 4.086 -0.058 -2.750
C9 1.940 -3.115 4.953
H10 -3.776 7.130 -3.490
O11 0.624 1.477 -2.722
C12 2.426 -0.727 0.875
C13 -2.556 5.507 -3.287
H14 0.131 -3.882 5.615
N15 2.682 -0.786 6.223
H16 2.946 -1.112 8.086
H17 -0.559 5.743 -3.623
C18 -2.860 -0.985 -4.244
H19 1.287 0.512 6.081
C20 -3.498 3.276 -2.609
C21 -1.939 0.929 -2.301
H22 1.076 -4.430 1.113
H23 3.137 0.908 1.878
C24 1.781 -2.802 2.146

SMILES: C=C[C@@H](C=O)OC/C=C/CN


atom x y z
C1 -0.571 0.581 1.460
C2 3.980 2.665 -3.119
H3 5.345 4.196 -3.080
H4 2.372 3.192 -4.294
C5 -1.577 -1.724 2.725
C6 -4.188 -2.536 2.338
O7 3.199 2.255 -0.588
H8 4.875 0.972 -3.895
H9 -0.642 -2.265 4.465
C10 1.430 0.357 -0.437
H11 -1.954 -0.596 -1.929
O12 -2.137 -3.794 1.085
H13 -5.389 -1.426 1.108
N14 -1.136 0.999 -1.238
H15 2.111 -1.512 -0.945
H16 -0.595 2.290 2.582
H17 -5.127 -3.652 3.767

SMILES: CO[C@@H]1N[C@H]1[C@H]1CO1


atom x y z
O1 3.358 -1.273 -3.617
C2 0.214 2.233 1.930
H3 7.624 -1.393 -4.000
H4 5.058 1.828 1.064
H5 -6.081 4.086 1.000
H6 -5.698 -0.341 2.936
C7 -1.990 -3.354 1.081
O8 7.321 -0.032 -2.825
C9 -2.517 2.399 2.487
C10 -1.010 -5.166 -0.854
C11 4.087 2.192 -0.718
H12 1.403 1.845 3.553
O13 -3.365 -1.503 -0.036
H14 -2.947 3.106 4.355
H15 -2.570 -5.898 -1.976
C16 1.302 2.430 -0.335
H17 0.267 -4.165 -2.120
C18 -4.494 2.913 0.494
O19 -1.644 -3.458 3.325
C20 -4.299 0.349 1.622
H21 4.901 3.932 -1.476
C22 4.795 0.114 -2.528
H23 -3.863 3.076 -1.440
H24 0.173 2.776 -2.007
H25 -0.029 -6.699 0.088

SMILES: CC(=O)O[C@@H]1C[C@@H]1/C=C/CC(=O)O


atom x y z
H1 -1.257 5.423 -1.498
C2 0.386 0.872 1.860
H3 0.244 -4.057 3.133
C4 -0.138 3.763 -1.034
C5 -4.901 -2.730 -1.229
H6 -3.400 2.753 -5.517
H7 2.999 -5.111 1.571
H8 -5.860 -3.926 -2.603
H9 -6.294 -1.513 -0.315
H10 -3.372 1.911 0.642
H11 3.176 4.120 1.628
H12 5.816 -2.153 3.720
H13 3.225 -1.158 5.576
C14 1.165 3.688 1.570
H15 5.625 -2.029 -0.935
P16 -2.446 -0.864 -2.834
H17 4.966 1.230 -0.896
H18 -5.535 0.249 -6.041
C19 2.538 -1.052 1.529
H20 0.386 -4.097 -0.215
C21 4.267 -0.795 3.832
H22 -4.047 -3.950 0.192
H23 0.197 4.883 2.939
C24 4.102 -0.640 -0.866
H25 -5.899 2.211 -3.343
H26 1.188 3.400 -2.567
C27 -4.526 1.301 -4.586
C28 1.466 -3.733 1.501
H29 5.086 1.092 3.959
H30 -0.511 0.438 3.668
H31 2.960 -0.873 -2.562
C32 -1.607 1.347 -0.281

SMILES: CP(C)[C@@H]1CC[C@@H]1C(C)(C)C